Enthalpies of isomers of C6H11NO2S, calculated (gas phase, 298.15 K, ±0.009 eV)

| isomer | enthalpy above the lowest of these (eV) |
| --- | --- |
| C/N=C(/CSC)CC(=O)O | 0.000 |
| C/N=C(\CSC)CC(=O)O | 0.019 |